Bonds broken and formed, computed (gas phase, 298.15 K, bond dissociation enthalpies in kcal/mol, machine-learned potential, ±0.6 kcal/mol)

CC(=O)COC(=O)C(O)C#N + hydrogen peroxide (OO) → CC(=O)COC(=O)C(O)O + N#CO
Broken: C-C in CC(=O)COC(=O)C(O)C#N 98.6, O-O in hydrogen peroxide (OO) 50.1
Formed: C-O in CC(=O)COC(=O)C(O)O 84.7, C-O in N#CO 117.6
ΔH = 148.7 - 202.3 = -53.6 kcal/mol